# Enthalpies of isomers of C19H37N2OPS (computed, gas phase, 298.15 K, ±0.3 kcal/mol)

isomer,ΔH relative to the lowest isomer listed (kcal/mol)
CP(C)[C@H](N[C@H]1CCNCS1)[C@H]1CCC[C@@H]2C[C@H](CO)C[C@H]2CC1,0.0
CP(C)[C@H](N[C@@H]1CCNCS1)[C@H]1CCC[C@H]2C[C@@H](CO)C[C@H]2CC1,0.5
CP(C)[C@H](N[C@H]1CCNCS1)[C@H]1CCC[C@@H]2C[C@@H](CO)C[C@H]2CC1,4.2